**Conformers, calculated (isolated molecules, atoms numbered as in the SMILES, hydrogens last, ±0.004 eV)**

O=C[C@@H](O)/C=C/c1cccs1:

conformer,shape,energy above the lowest (eV)
1,O1-C2-C3-O4 0°; C2-C3-O4-H14 -3°; C2-C3-C5-C6 109°; C5-C6-C7-C8 -177°; hydrogen bond O4-H···O1 2.04 Å,0.000
2,O1-C2-C3-O4 -1°; C2-C3-O4-H14 -2°; C2-C3-C5-C6 107°; C5-C6-C7-C8 15°; hydrogen bond O4-H···O1 2.04 Å,0.046
3,O1-C2-C3-O4 2°; C2-C3-O4-H14 -2°; C2-C3-C5-C6 -117°; C5-C6-C7-C8 5°; hydrogen bond O4-H···O1 2.03 Å,0.048
4,O1-C2-C3-O4 -8°; C2-C3-O4-H14 11°; C2-C3-C5-C6 -25°; C5-C6-C7-C8 178°; hydrogen bond O4-H···O1 2.07 Å,0.093

O=C[C@@H](O)/C=C\c1cccs1:

conformer,shape,energy above the lowest (eV)
1,O1-C2-C3-O4 0°; C2-C3-O4-H14 -1°; C2-C3-C5-C6 98°; C5-C6-C7-C8 -31°; hydrogen bond O4-H···O1 2.04 Å,0.000
2,O1-C2-C3-O4 1°; C2-C3-O4-H14 -2°; C2-C3-C5-C6 146°; C5-C6-C7-C8 33°; hydrogen bond O4-H···O1 2.04 Å,0.007
3,O1-C2-C3-O4 0°; C2-C3-O4-H14 -2°; C2-C3-C5-C6 91°; C5-C6-C7-C8 68°; hydrogen bond O4-H···O1 2.04 Å,0.062
4,O1-C2-C3-O4 17°; C2-C3-O4-H14 -22°; C2-C3-C5-C6 -38°; C5-C6-C7-C8 -39°; hydrogen bond O4-H···O1 2.09 Å,0.077

CCc1nccc(C2CCC2)n1:

conformer,shape,energy above the lowest (eV)
1,C1-C2-C3-N4 90°; C6-C7-C8-C9 129°,0.000
2,C1-C2-C3-N4 -89°; C6-C7-C8-C9 -128°,0.044
3,C1-C2-C3-N4 89°; C6-C7-C8-C9 -142°,0.046
4,C1-C2-C3-N4 91°; C6-C7-C8-C9 -135°,0.048
5,C1-C2-C3-N4 90°; C6-C7-C8-C9 53°,0.052

O=C(C[C@@H]1CCCNC1)[C@@H]1CCC[C@@H]2NCNC[C@H]2C1:

conformer,shape,energy above the lowest (eV)
1,O1-C2-C3-C4 16°; C2-C3-C4-C5 -168°; O1-C2-C10-C11 131°; C3 on C4 axial; C13 on C14 equatorial; C20 on C19 equatorial,0.000
2,O1-C2-C3-C4 77°; C2-C3-C4-C5 60°; O1-C2-C10-C11 100°; C3 on C4 axial; C13 on C14 equatorial; C20 on C19 equatorial; hydrogen bond N8-H···O1 2.19 Å,0.112
3,O1-C2-C3-C4 -22°; C2-C3-C4-C5 -68°; O1-C2-C10-C11 94°,0.255
4,O1-C2-C3-C4 11°; C2-C3-C4-C5 -167°; O1-C2-C10-C11 130°,0.292
5,O1-C2-C3-C4 117°; C2-C3-C4-C5 -55°; O1-C2-C10-C11 132°,0.323

C[C@@H](O)[C@H]1CCC[C@@H](C(N)=O)CCC1:

conformer,shape,energy above the lowest (eV)
1,C1-C2-O3-H19 -49°; C1-C2-C4-C5 -57°; C7-C8-C9-N10 -144°; C8-C9-N10-H28 2°,0.000
2,C1-C2-O3-H19 -50°; C1-C2-C4-C5 -57°; C7-C8-C9-N10 -99°; C8-C9-N10-H28 172°,0.009
3,C1-C2-O3-H19 -175°; C1-C2-C4-C5 70°; C7-C8-C9-N10 -146°; C8-C9-N10-H28 2°,0.015
4,C1-C2-O3-H19 -176°; C1-C2-C4-C5 -58°; C7-C8-C9-N10 -14°; C8-C9-N10-H28 -175°,0.043
5,C1-C2-O3-H19 53°; C1-C2-C4-C5 177°; C7-C8-C9-N10 -144°; C8-C9-N10-H28 -172°,0.046

NC[C@@H]1[C@@H](F)S[C@@H](N)N1/C=N/O:

conformer,shape,energy above the lowest (eV)
1,H13-N1-C2-C3 -75°; N1-C2-C3-C4 -69°; S6-C7-N8-H20 51°; C7-N9-C10-N11 -172°; C10-N11-O12-H23 180°,0.000
2,H13-N1-C2-C3 -65°; N1-C2-C3-C4 171°; S6-C7-N8-H20 50°; C7-N9-C10-N11 166°; C10-N11-O12-H23 179°,0.061
3,H13-N1-C2-C3 -75°; N1-C2-C3-C4 -69°; S6-C7-N8-H20 180°; C7-N9-C10-N11 162°; C10-N11-O12-H23 179°,0.069
4,H13-N1-C2-C3 -51°; N1-C2-C3-C4 79°; S6-C7-N8-H20 52°; C7-N9-C10-N11 -165°; C10-N11-O12-H23 -179°,0.077
5,H13-N1-C2-C3 -65°; N1-C2-C3-C4 179°; S6-C7-N8-H20 -177°; C7-N9-C10-N11 0°; C10-N11-O12-H23 178°,0.084